Calculated bonds broken and formed (isolated molecules, 298.15 K, bond dissociation enthalpies in kcal/mol, ±0.5 kcal/mol)

COCc1ccc(C#N)cc1 + [H][H] → C#N + COCc1ccccc1; broken C-C in COCc1ccc(C#N)cc1 134.1, H-H in [H][H] 104.1; formed C-H in C#N 126.3, C-H in COCc1ccccc1 112.8; ΔH 238.2 - 239.1 = -0.9 kcal/mol